A distorted molecule, computed positions (Å) and forces (meV/Å, ±9). Atoms in the order of the SMILES, hydrogens last

## N#CC=C=Cc1cccs1

Energy above the relaxed shape: 628 meV

{"atoms": ["N", "C", "C", "C", "C", "C", "C", "C", "C", "S", "H", "H", "H", "H", "H"],
 "positions": [[3.081, 3.362, -0.788], [2.005, 3.15, -0.406], [0.767, 2.782, 0.219], [-0.024, 1.765, -0.276], [-0.784, 0.793, -0.758], [-0.729, -0.559, -0.301], [0.113, -1.168, 0.56], [-0.087, -2.519, 0.771], [-1.193, -2.971, -0.042], [-1.78, -1.692, -0.974], [0.463, 3.386, 1.024], [-1.442, 1.12, -1.516], [0.971, -0.65, 1.116], [0.46, -3.232, 1.479], [-1.57, -3.95, -0.003]],
 "forces": [[-281.0, 167.0, -111.0], [284.0, -568.0, 276.0], [-1519.0, -2597.0, -2319.0], [1707.0, 2007.0, 1063.0], [1417.0, 1573.0, 978.0], [-276.0, -223.0, -716.0], [3276.0, 1245.0, 2511.0], [-1881.0, -2717.0, -625.0], [2678.0, 1321.0, 1768.0], [-1090.0, -705.0, -362.0], [-484.0, 495.0, 907.0], [-893.0, -98.0, -775.0], [-1498.0, -470.0, -1018.0], [-814.0, 1432.0, -1197.0], [-624.0, -862.0, -380.0]]}